Electron affinities of radicals, computed (isolated molecules, 298.15 K, from a machine-learned potential, ±2 kJ/mol):

radical: anion | electron affinity (kJ/mol)
C=CC(Br)OC(=O)[CH]N(C)C: C=CC(Br)OC(=O)[CH-]N(C)C | 164.9
C#CCC(C=C)OC(=O)[CH]C: C#CCC(C=C)OC(=O)[CH-]C | 173.7
C#C[CH]C(=O)OCC=C: C#C[CH-]C(=O)OCC=C | 204.3
C#C[CH]C(=O)OC(C#CC)C=C: C#C[CH-]C(=O)OC(C#CC)C=C | 211.9
C=CC(Br)OC(=O)[CH]C#CC: C=CC(Br)OC(=O)[CH-]C#CC | 230.3
[CH2]C(=O)OC(Br)C=C: C=CC(Br)OC([CH2-])=O | 235.4
C#C[CH]C(=O)OC(C=C)c1ccc(C#N)cc1: C#C[CH-]C(=O)OC(C=C)c1ccc(C#N)cc1 | 241.4
[C]#CCC(C=C)OC(=O)CC: [C-]#CCC(C=C)OC(=O)CC | 304.0
[C]#CCC(=O)OCC=C: [C-]#CCC(=O)OCC=C | 315.4
[C]#CCC(=O)OC(C#CC)C=C: [C-]#CCC(=O)OC(C#CC)C=C | 316.5
C=CC(Br)OC(=O)[CH]C=O: C=CC(Br)OC(=O)[CH-]C=O | 323.7
[C]#CCC(=O)OC(C=C)c1ccc(C#N)cc1: [C-]#CCC(=O)OC(C=C)c1ccc(C#N)cc1 | 349.8